Calculated reaction enthalpies from bond strengths (isolated molecules, 298.15 K, bond dissociation enthalpies in kcal/mol, machine-learned potential, ±0.5 kcal/mol)

O=COCC(=O)O + C -> CC(=O)O + COC=O; broken C-C in O=COCC(=O)O 89.4, C-H in C 104.7; formed C-C in CC(=O)O 93.8, C-H in COC=O 99.7; ΔH 194.1 - 193.5 = 0.6 kcal/mol

O=COCCF + OO -> O=C(O)OCCF + O; broken C-H in O=COCCF 99.7, O-O in OO 50.1; formed C-O in O=C(O)OCCF 112.3, H-O in O 118.6; ΔH 149.8 - 230.9 = -81.1 kcal/mol